# Calculated electron affinities of radicals (isolated molecules, 298.15 K, from a machine-learned potential, ±0.7 kcal/mol)

radical	anion	electron affinity (kcal/mol)
CN(C(=O)c1nnon1)C(C)(C)CSCC(C)(C)[NH]	CN(C(=O)c1nnon1)C(C)(C)CSCC(C)(C)[NH-]	30.3
CN(C(=O)O)c1sc(N=Cc2ncns2)nc1C(=O)[CH]Cl	CN(C(=O)O)c1sc(N=Cc2ncns2)nc1C(=O)[CH-]Cl	63.0
CN(C(=N[O])n1ccnn1)C12CNCCC1CCCS2	CN(C(=N[O-])n1ccnn1)C12CNCCC1CCCS2	66.7
CN(C(=O)N(CCO)c1ccccn1)C1=C(F)N=N[N]1	CN(C(=O)N(CCO)c1ccccn1)c1[n-]nnc1F	82.9
CN(C(=CCl)c1nnon1)S(=O)(=O)C1([O])CCCC1OC(F)(F)F	CN(C(=CCl)c1nnon1)S(=O)(=O)C1([O-])CCCC1OC(F)(F)F	91.3
CN(C([O])=O)c1sc(N=Cc2ncns2)nc1C(=O)CCl	CN(C(=O)[O-])c1sc(N=Cc2ncns2)nc1C(=O)CCl	109.4